Distorted molecules: calculated positions (Å) and forces (eV/Å, ±0.009); atoms in the order of the SMILES, hydrogens last

## O=[N+]([O-])c1cncs1

Energy above the relaxed shape: 1.932 eV

10
positions, forces
O -2.475 -0.425 -0.886 -3.833 -1.953 -3.515
N -1.889 -0.300 0.129 0.709 3.052 0.451
O -2.364 0.055 1.190 -0.132 -0.876 1.239
C -0.563 -0.074 -0.156 5.566 0.805 4.523
C 0.398 0.312 0.958 -2.565 -1.613 -4.687
N 1.627 0.345 0.589 3.865 -0.752 -3.903
C 1.883 -0.046 -0.820 -6.360 0.921 5.219
S 0.302 -0.333 -1.576 1.302 -0.144 0.223
H 0.123 0.557 1.927 -0.658 0.310 1.504
H 2.745 0.098 -1.347 2.106 0.250 -1.055

## CC(=O)NC[C@](O)(C#N)[Si](C)(C)C

Energy above the relaxed shape: 1.491 eV

29
positions, forces
C 3.879 0.964 2.090 -3.026 -0.713 3.063
C 2.503 0.222 1.786 4.657 2.737 -0.130
O 2.457 -0.960 1.724 -0.650 -3.393 0.212
N 1.570 1.050 1.455 -5.921 -3.383 -0.883
C 0.191 0.573 1.033 0.368 -2.486 1.234
C 0.159 -0.271 -0.292 -1.066 0.905 1.206
O 0.585 -1.590 -0.157 -0.465 -0.577 -0.515
C 0.911 0.509 -1.223 1.937 1.594 -2.956
N 1.484 1.170 -2.018 -1.171 -1.251 1.696
Si -1.675 -0.451 -0.931 1.714 1.352 -1.661
C -1.506 -1.489 -2.483 -1.209 2.286 -0.403
C -2.320 1.293 -1.337 0.379 -1.525 -1.473
C -2.589 -1.291 0.346 -1.885 2.339 1.925
H 3.623 2.065 2.173 1.036 -1.320 0.083
H 4.147 0.438 3.101 0.023 1.504 -1.747
H 4.559 0.690 1.339 0.941 -0.082 -0.913
H 1.642 1.959 1.328 1.300 4.892 -0.326
H -0.557 1.374 0.968 0.729 0.104 0.212
H -0.145 -0.198 1.810 0.319 1.272 -0.759
H 1.301 -1.637 0.471 0.750 0.136 0.625
H -0.925 -1.009 -3.273 0.100 0.180 0.215
H -1.074 -2.408 -2.288 0.629 -1.939 0.424
H -2.518 -1.576 -2.892 0.086 -0.399 -0.001
H -3.274 1.114 -1.856 0.089 0.382 0.304
H -2.447 1.882 -0.470 -0.345 0.752 0.867
H -1.659 1.808 -2.060 -0.230 -0.266 0.443
H -2.124 -2.160 0.639 1.075 -2.023 0.719
H -2.761 -0.637 1.269 0.443 -0.798 -1.117
H -3.586 -1.518 0.024 -0.601 -0.284 -0.343